**Bonds broken and formed, computed (isolated molecules, 298.15 K, bond dissociation enthalpies in kcal/mol, from a machine-learned potential, ±0.5 kcal/mol)**

O=C(O)C1C2CCCC21 + Cl → O=C(O)Cl + C1CC2CC2C1; broken C-C in O=C(O)C1C2CCCC21 103.2, Cl-H in Cl 103.0; formed C-Cl in O=C(O)Cl 84.1, C-H in C1CC2CC2C1 107.2; ΔH 206.2 - 191.3 = 14.9 kcal/mol